Geometry and vibrations (calculated, gas phase, Å, at the energy minimum):

Oc1[nH]c(OC(F)(F)F)cc1O[C@H]1CC[C@@H]2OCCCC[C@H]2N1, C14H19F3N2O4

Harmonic vibrations (cm^-1): 14, 21, 41, 44, 63, 76, 85, 121, 158, 204, 216, 225, 240, 270, 294, 299, 311, 326, 343, 349, 367, 377, 409, 436, 443, 476, 490, 514, 544, 548, 556, 583, 616, 633, 636, 665, 683, 712, 752, 791, 792, 807, 827, 833, 868, 880, 910, 916, 932, 954, 977, 992, 1013, 1032, 1037, 1056, 1082, 1105, 1118, 1122, 1140, 1157, 1166, 1178, 1184, 1190, 1201, 1224, 1231, 1238, 1250, 1257, 1263, 1298, 1302, 1309, 1319, 1328, 1330, 1341, 1355, 1375, 1392, 1395, 1402, 1404, 1410, 1412, 1429, 1448, 1464, 1479, 1491, 1494, 1496, 1498, 1505, 1510, 1593, 1606, 1677, 2969, 2990, 3013, 3022, 3027, 3032, 3038, 3043, 3046, 3073, 3077, 3088, 3099, 3100, 3104, 3170, 3278, 3452, 3689
Zero-point energy: 213.3 kcal/mol
Entropy at 298.15 K (vibrations below 60 cm^-1 counted as 60): 612.2 J/(mol K)
Rotational constants (GHz): 0.856, 0.088, 0.083

42
C14H19F3N2O4
C -0.4309 -4.8672 4.8997
H 0.5733 4.2022 -3.9057
C -0.5348 -2.8765 3.7380
H -0.9745 1.8603 -0.2829
H 0.5455 -0.5054 -1.0558
F 0.8890 -4.9980 4.8234
H -2.2117 1.7820 -2.1766
O -0.8237 -3.5712 4.8926
H -1.2967 -1.0297 0.1656
H 1.0256 3.0580 0.4361
H 2.5039 1.3353 1.4559
H 1.5417 -2.2053 3.8502
C 0.2847 -1.6456 2.0756
H 0.0805 0.4265 -3.6598
H -1.5500 0.5116 -4.2720
F -0.9587 -5.5589 3.8908
C -1.4280 1.0238 -2.2045
F -0.8418 -5.3988 6.0359
C 0.7704 0.2743 0.7949
O 0.4636 3.2867 -2.1194
H 1.5025 2.7040 -3.7959
N -0.0346 0.0295 -0.4121
H -0.3971 2.3663 -5.2417
C 1.6154 2.4059 -0.2129
C 1.9960 1.1206 0.5163
C -0.4495 1.2898 -1.0547
H 0.1108 0.7735 1.5134
C 0.7937 2.0869 -1.4485
H 2.5069 2.9602 -0.5037
H -1.5178 3.0026 -4.0486
H 2.6786 0.5240 -0.0948
O -1.8246 -1.6431 0.7408
C 0.5988 -2.2392 3.3363
N -1.5214 -2.6955 2.8045
C -0.6004 2.4216 -4.1693
C -1.0233 -1.9441 1.7745
H 1.4032 1.4586 -2.1133
C -0.8399 1.0170 -3.6162
H -1.9171 0.0696 -2.0013
C 0.5502 3.1799 -3.5319
O 1.2052 -0.9569 1.3137
H -2.4629 -3.0353 2.8635

Oc1[nH]c(OC(F)(F)F)cc1O[C@H]1CC[C@@H]2OCCCC[C@@H]2N1, C14H19F3N2O4

Harmonic vibrations (cm^-1): 13, 19, 32, 44, 57, 70, 106, 132, 153, 201, 227, 234, 247, 262, 288, 297, 302, 320, 340, 346, 374, 378, 402, 426, 455, 476, 513, 526, 538, 547, 569, 618, 629, 636, 658, 680, 714, 725, 749, 755, 786, 809, 823, 843, 858, 885, 895, 910, 938, 946, 974, 983, 993, 1018, 1031, 1039, 1073, 1079, 1087, 1120, 1129, 1151, 1163, 1174, 1180, 1186, 1207, 1224, 1232, 1237, 1257, 1258, 1266, 1292, 1299, 1313, 1320, 1327, 1339, 1360, 1366, 1369, 1384, 1384, 1392, 1406, 1408, 1413, 1428, 1446, 1469, 1478, 1487, 1487, 1493, 1498, 1508, 1514, 1590, 1606, 1674, 2992, 3004, 3022, 3024, 3032, 3033, 3038, 3049, 3062, 3073, 3074, 3080, 3086, 3104, 3115, 3130, 3277, 3485, 3686
Zero-point energy: 213.3 kcal/mol
Entropy at 298.15 K (vibrations below 60 cm^-1 counted as 60): 610.5 J/(mol K)
Rotational constants (GHz): 0.539, 0.108, 0.104

42
C14H19F3N2O4
H 0.3097 3.6074 3.3023
C 0.8537 -6.1531 0.0816
F 0.9850 -7.4400 -0.1804
C -1.6333 -0.0258 -1.0038
H 0.7360 0.6144 0.3920
H -1.6817 -3.8029 0.3597
C -2.2569 2.0979 0.2177
H -0.7147 1.5270 -1.9402
C -0.5711 -2.1058 -0.6036
C 0.5375 -2.1088 -1.4196
N 0.9120 -3.4139 -1.5979
C 1.0962 2.5068 -0.5298
O 1.2470 -1.1453 -2.0276
C -0.8825 -3.4607 -0.2719
H 2.9853 3.3863 -0.0244
H 2.6411 1.8952 0.8219
H 0.5289 3.4083 -0.7778
H 0.7289 -0.3080 -1.8861
C 0.1449 1.4038 -0.0769
C 2.1931 2.8340 0.4830
C -0.9408 1.8764 0.9316
C -2.7680 0.7867 -0.3708
H 1.5724 2.1566 -1.4483
H -1.0739 1.0907 1.6854
C 0.5381 3.0364 2.4023
H 2.5530 3.7493 2.3967
H 1.4441 4.6470 1.3698
H 1.6603 -3.7176 -2.1925
N -0.4498 0.7933 -1.2898
C 1.7291 3.6416 1.6873
H -2.1080 2.8457 -0.5662
O -1.2716 -1.0362 -0.0872
F 0.1764 -6.0186 1.2168
H 0.7398 2.0022 2.7038
H -3.5328 0.9857 -1.1209
H -1.9439 -0.4867 -1.9448
O 0.2156 -5.5886 -0.9711
C 0.0550 -4.2220 -0.8989
H -3.2222 0.1692 0.4030
F 2.0641 -5.6323 0.2759
H -2.9765 2.5160 0.9191
O -0.6197 3.0884 1.5804

COCCCCOC(F)(F)F, C6H11F3O2

Harmonic vibrations (cm^-1): 17, 30, 66, 100, 134, 135, 213, 225, 281, 287, 352, 433, 440, 450, 568, 609, 626, 692, 743, 854, 862, 926, 984, 1010, 1054, 1093, 1130, 1142, 1174, 1185, 1188, 1213, 1251, 1255, 1274, 1294, 1315, 1335, 1391, 1403, 1430, 1445, 1480, 1484, 1491, 1500, 1514, 1527, 1545, 2980, 2995, 3015, 3050, 3056, 3062, 3069, 3099, 3112, 3126, 3141
Zero-point energy: 111.3 kcal/mol
Entropy at 298.15 K (vibrations below 60 cm^-1 counted as 60): 454.1 J/(mol K)
Rotational constants (GHz): 1.909, 0.517, 0.478

22
C6H11F3O2
C 1.6109 2.1856 -1.4874
C -1.1358 -0.6007 2.7747
C -0.7513 -0.6001 -1.3268
H 1.4609 2.6243 -0.4957
O 1.1092 0.8706 -1.5409
H 1.1213 2.8249 -2.2281
F -2.4017 -0.5035 3.1432
H 0.7727 -1.9132 1.5213
H 2.6745 2.1396 -1.7012
H -0.8265 1.4609 -1.9433
H 1.0777 -1.6552 -0.9086
F -0.5594 0.5978 2.9488
H -0.4401 1.2410 -0.2345
H -0.7205 -0.9234 -2.3676
H -0.3810 -2.5623 -0.5289
C 0.2334 -1.1580 0.9520
C 0.0750 -1.5727 -0.4897
F -0.5192 -1.4404 3.6165
O -1.0925 -1.0137 1.5083
C -0.2702 0.8318 -1.2389
H 0.7561 -0.2061 1.0348
H -1.7936 -0.6273 -1.0080